Calculated bond dissociation enthalpy by substituent (isolated molecules, 298.15 K, from a machine-learned potential, ±2 kJ/mol):

substituent	molecule	product	bond dissociation enthalpy (kJ/mol)
phenyl	COc1cnc(-c2ccccc2)cn1	COc1cnc(-c2ccccc2)[c]n1 + [H]	445
tert-butyl	COc1cnc(C(C)(C)C)cn1	COc1cnc(C(C)(C)C)[c]n1 + [H]	448
ethyl	CCc1cnc(OC)cn1	CCc1[c]nc(OC)cn1 + [H]	451
isopropyl	COc1cnc(C(C)C)cn1	COc1cnc(C(C)C)[c]n1 + [H]	452
methoxy	COc1cnc(OC)cn1	COc1[c]nc(OC)cn1 + [H]	454